Electron affinities of radicals, computed (gas phase, 298.15 K, ±0.019 eV)

radical,anion,electron affinity (eV)
[CH2]S(=O)(=O)C1CS1,[CH2-]S(=O)(=O)C1CS1,2.514
CS(=O)(=O)[C]1CS1,CS(=O)(=O)[C-]1CS1,2.294